Bonds broken and formed, calculated (isolated molecules, 298.15 K, bond dissociation enthalpies in kJ/mol, ±2 kJ/mol)

ClCCCc1ccccc1 + CCl → C + ClCCCc1ccc(Cl)cc1; broken H-C in ClCCCc1ccccc1 472, C-Cl in CCl 350; formed H-C in C 438, C-Cl in ClCCCc1ccc(Cl)cc1 406; ΔH 822 - 844 = -22 kJ/mol

CCc1cc(CC)cc(NC(C)=O)c1 + O → CC(=O)NO + CCc1cccc(CC)c1; broken N-C in CCc1cc(CC)cc(NC(C)=O)c1 459, O-H in O 496; formed N-O in CC(=O)NO 294, C-H in CCc1cccc(CC)c1 470; ΔH 955 - 764 = 191 kJ/mol